# Tautomeric equilibria (calculated, gas phase, 298.15 K, machine-learned potential, ±0.017 eV)

{"tautomer_a": "O=CC1COC(=O)C1", "tautomer_b": "O=CC1C=C(O)OC1", "delta_h_a_to_b_ev": 0.949, "delta_g_a_to_b_ev": 0.939, "b_at_equilibrium": "<1"}
{"tautomer_a": "O=CC1COC(=O)C1", "tautomer_b": "O=C1CC(=CO)CO1", "delta_h_a_to_b_ev": 0.328, "delta_g_a_to_b_ev": 0.324, "b_at_equilibrium": "<1"}
{"tautomer_a": "O=CC1COC(=O)C1", "tautomer_b": "OC=C1C=C(O)OC1", "delta_h_a_to_b_ev": 1.135, "delta_g_a_to_b_ev": 1.103, "b_at_equilibrium": "<1"}
{"tautomer_a": "CC(=O)C1(C)OCCO1", "tautomer_b": "C=C(O)C1(C)OCCO1", "delta_h_a_to_b_ev": 0.391, "delta_g_a_to_b_ev": 0.420, "b_at_equilibrium": "<1"}
{"tautomer_a": "CC(=O)NC1(C)OCCO1", "tautomer_b": "C=C(O)NC1(C)OCCO1", "delta_h_a_to_b_ev": 0.891, "delta_g_a_to_b_ev": 0.952, "b_at_equilibrium": "<1"}
{"tautomer_a": "CC(=O)NC1(C)OCCO1", "tautomer_b": "CC(O)=NC1(C)OCCO1", "delta_h_a_to_b_ev": 0.336, "delta_g_a_to_b_ev": 0.378, "b_at_equilibrium": "<1"}